Reaction energies (computed, isolated molecules, 298.15 K, machine-learned potential, ±3 kJ/mol):

reaction: type, reaction enthalpy (kJ/mol), ΔG (kJ/mol)
CC(C)(C)CNC(=O)CCl + O = CC(C)(C)CNC(=O)CO + Cl: exchange of chlorine for hydroxyl, 17.3, 18.9
CC(C)(C)CNC(=O)CCl + C = CC(C)C + CCNC(=O)CCl: exchange of groups with methane, 24.7, 15.4
CC(C)(C)CNC(=O)CCl + O = CC(C)(C)CN + O=C(O)CCl: hydrolysis of the C(=O)-N bond, 48.8, 41.4
CC(C)(C)CNC(=O)CCl + ClCl = CC(C)(C)C(Cl)NC(=O)CCl + Cl: chlorination of a saturated carbon, -126.1, -123.1
CC(C)(C)CNC(=O)CCl + C = CC(C)(C)C + CNC(=O)CCl: exchange of groups with methane, 21.3, 14.6
CC(C)(C)CNC(=O)CCl + ClCl = CC(C)(CCl)CNC(=O)CCl + Cl: chlorination of a saturated carbon, -122.8, -118.5